## Bond dissociation enthalpies (calculated, isolated molecules, 298.15 K, some bonds left out, from a machine-learned potential, ±2 kJ/mol)

### OCC1CCC(CO)C(C2CC2)C1

bond: radicals formed, bond dissociation enthalpy (kJ/mol)
C-H: OCC1CCC(CO)C(C2[CH]C2)C1 + hydrogen atom ([H]), 455
C-H: OCC1CCC(CO)C([C]2CC2)C1 + hydrogen atom ([H]), 445
O-H: [O]CC1CCC(CO)C(C2CC2)C1 + hydrogen atom ([H]), 436
O-H: [O]CC1CCC(CO)CC1C1CC1 + hydrogen atom ([H]), 436
C-H: OCC1[CH]C(C2CC2)C(CO)CC1 + hydrogen atom ([H]), 418
C-H: OCC1C[CH]C(CO)C(C2CC2)C1 + hydrogen atom ([H]), 416
C-H: OCC1[CH]CC(CO)C(C2CC2)C1 + hydrogen atom ([H]), 415
C-H: OC[C]1CCC(CO)CC1C1CC1 + hydrogen atom ([H]), 413
C-C: OCC1[CH]CC(CO)CC1 + [CH]1CC1, 411
C-H: OC[C]1CCC(CO)C(C2CC2)C1 + hydrogen atom ([H]), 408
C-H: OCC1CCC(CO)[C](C2CC2)C1 + hydrogen atom ([H]), 406
C-H: O[CH]C1CCC(CO)C(C2CC2)C1 + hydrogen atom ([H]), 398
C-H: O[CH]C1CCC(CO)CC1C1CC1 + hydrogen atom ([H]), 396
C-O: [CH2]C1CCC(CO)CC1C1CC1 + hydroxyl radical ([OH]), 395
C-O: hydroxyl radical ([OH]) + [CH2]C1CCC(CO)C(C2CC2)C1, 395
C-C: [CH2]O + OCC1CC[CH]CC1C1CC1, 360
C-C: OCC1CC[CH]C(C2CC2)C1 + [CH2]O, 359

### O=C1CC(C2CC2)CCN1Cc1ccccc1

C-H: O=C1CC(C2CC2)CCN1Cc1cc[c]cc1 + hydrogen atom ([H]), 472
C-H: O=C1CC(C2CC2)CCN1Cc1c[c]ccc1 + hydrogen atom ([H]), 470
C-H: O=C1CC(C2CC2)CCN1Cc1[c]cccc1 + hydrogen atom ([H]), 470
C-H: O=C1CC(C2[CH]C2)CCN1Cc1ccccc1 + hydrogen atom ([H]), 456
C-H: O=C1CC([C]2CC2)CCN1Cc1ccccc1 + hydrogen atom ([H]), 447
C-H: O=C1CC(C2CC2)[CH]CN1Cc1ccccc1 + hydrogen atom ([H]), 418
C-C: O=C1C[CH]CCN1Cc1ccccc1 + [CH]1CC1, 413
C-C: [CH2]N1CCC(C2CC2)CC1=O + phenyl radical ([c]1ccccc1), 405
C-H: O=C1C[C](C2CC2)CCN1Cc1ccccc1 + hydrogen atom ([H]), 403
C-H: O=C1[CH]C(C2CC2)CCN1Cc1ccccc1 + hydrogen atom ([H]), 394
C-H: O=C1CC(C2CC2)C[CH]N1Cc1ccccc1 + hydrogen atom ([H]), 381
C-H: O=C1CC(C2CC2)CCN1[CH]c1ccccc1 + hydrogen atom ([H]), 368
C-N: O=C1CC(C2CC2)CC[N]1 + benzyl radical ([CH2]c1ccccc1), 342

### CC(=O)c1nc(C(F)(F)F)c[nH]1

C-H: CC(=O)c1nc(C(F)(F)F)[c][nH]1 + hydrogen atom ([H]), 510
C-F: CC(=O)c1nc([C](F)F)c[nH]1 + fluorine atom ([F]), 509
C-C: CC(=O)c1n[c]c[nH]1 + F[C](F)F, 480
C-C: acetyl radical (C[C]=O) + FC(F)(F)c1c[nH][c]n1, 448
N-H: CC(=O)C1=NC(C(F)(F)F)=C[N]1 + hydrogen atom ([H]), 447
C-H: [CH2]C(=O)c1nc(C(F)(F)F)c[nH]1 + hydrogen atom ([H]), 400
C-C: methyl radical ([CH3]) + O=[C]c1nc(C(F)(F)F)c[nH]1, 383

### CCCC(=O)CF

C-F: [CH2]C(=O)CCC + fluorine atom ([F]), 438
C-H: [CH2]CCC(=O)CF + hydrogen atom ([H]), 425
C-H: C[CH]CC(=O)CF + hydrogen atom ([H]), 414
C-H: CCCC(=O)[CH]F + hydrogen atom ([H]), 381
C-H: CC[CH]C(=O)CF + hydrogen atom ([H]), 381
C-C: methyl radical ([CH3]) + [CH2]CC(=O)CF, 374
C-C: [CH2]CC + O=[C]CF, 359
C-C: CCC[C]=O + [CH2]F, 348
C-C: ethyl radical ([CH2]C) + [CH2]C(=O)CF, 346

### CC(C)(C)CCCCC(=O)OO

C-H: [CH2]C(C)(C)CCCCC(=O)OO + hydrogen atom ([H]), 427
C-H: CC(C)(C)CC[CH]CC(=O)OO + hydrogen atom ([H]), 419
C-H: CC(C)(C)[CH]CCCC(=O)OO + hydrogen atom ([H]), 415
C-H: CC(C)(C)C[CH]CCC(=O)OO + hydrogen atom ([H]), 411
O-H: CC(C)(C)CCCCC(=O)O[O] + hydrogen atom ([H]), 407
C-H: CC(C)(C)CCC[CH]C(=O)OO + hydrogen atom ([H]), 394
C-C: [CH2]C(C)(C)C + [CH2]CCC(=O)OO, 375
C-C: [CH2]CC(C)(C)C + [CH2]CC(=O)OO, 375
C-C: [CH2]CCC(C)(C)C + [CH2]C(=O)OO, 363
C-C: methyl radical ([CH3]) + C[C](C)CCCCC(=O)OO, 362
C-C: tert-butyl radical (C[C](C)C) + [CH2]CCCC(=O)OO, 360
C-O: CC(C)(C)CCCC[C]=O + [O]O, 347
O-O: CC(C)(C)CCCCC([O])=O + hydroxyl radical ([OH]), 193

### CNc1nc2nc(CSC)[nH]c2cc1Br

C-H: CNc1nc2nc(CSC)[nH]c2[c]c1Br + hydrogen atom ([H]), 475
C-N: C[NH] + CSCc1nc2n[c]c(Br)cc2[nH]1, 433
C-C: CNc1nc2n[c][nH]c2cc1Br + [CH2]SC, 432
C-H: [CH2]SCc1nc2nc(NC)c(Br)cc2[nH]1 + hydrogen atom ([H]), 397
N-H: C[N]c1nc2nc(CSC)[nH]c2cc1Br + hydrogen atom ([H]), 389
C-H: [CH2]Nc1nc2nc(CSC)[nH]c2cc1Br + hydrogen atom ([H]), 384
N-H: CNc1nc2c(cc1Br)[N]C(CSC)=N2 + hydrogen atom ([H]), 376
C-H: CNc1nc2nc([CH]SC)[nH]c2cc1Br + hydrogen atom ([H]), 352
C-Br: CNc1[c]cc2[nH]c(CSC)nc2n1 + bromine atom ([Br]), 348
C-N: methyl radical ([CH3]) + CSCc1nc2nc([NH])c(Br)cc2[nH]1, 323
C-S: CNc1nc2nc(C[S])[nH]c2cc1Br + methyl radical ([CH3]), 315
C-S: [CH2]c1nc2nc(NC)c(Br)cc2[nH]1 + C[S], 260